Tautomeric equilibria (computed, gas phase, 298.15 K, machine-learned potential, ±0.03 eV)

tautomer A: tautomer B, ΔH (A to B) (eV), ΔG (A to B) (eV), B at equilibrium (%)
N#CCNC(=O)c1cccc(Br)c1: N#CCN=C(O)c1cccc(Br)c1, 0.547, 0.572, <1
N#CCNC(=O)c1cccc(C(F)(F)F)c1: N#CCN=C(O)c1cccc(C(F)(F)F)c1, 0.531, 0.543, <1
N#CCNC(=O)c1cccc(C2CC2)c1: N#CCN=C(O)c1cccc(C2CC2)c1, 0.532, 0.553, <1
N#CCNC(=O)c1cccc(F)c1: N#CCN=C(O)c1cccc(F)c1, 0.550, 0.582, <1
N#CCNC(=O)c1cccc(S)c1: N#CCNC(=O)C1=CC=CC(=S)C1, 1.079, 1.079, <1
N#CCNC(=O)c1cccc(S)c1: N#CCN=C(O)C1=CC=CC(=S)C1, 1.563, 1.568, <1
N#CCNC(=O)c1cccc(S)c1: N#CCN=C(O)c1cccc(S)c1, 0.550, 0.555, <1
N#Cc1cccc(C(=O)NCC(N)=O)c1: N#Cc1cccc(C(O)=NCC(N)=O)c1, 0.437, 0.500, <1
N#Cc1cccc(C(=O)NCC(N)=O)c1: N#Cc1cccc(C(O)=NCC(=N)O)c1, 1.078, 1.151, <1
N#Cc1cccc(C(=O)NCC(N)=O)c1: N#Cc1cccc(C(=O)NC=C(N)O)c1, 0.882, 0.940, <1
N#Cc1cccc(C(=O)NCC(N)=O)c1: N#Cc1cccc(C(O)=NC=C(N)O)c1, 1.310, 1.355, <1
N#Cc1cccc(C(=O)NCC2CC2)c1: N#Cc1cccc(C(O)=NCC2CC2)c1, 0.578, 0.595, <1
N#Cc1cccc(C(=O)NCC=O)c1: N#Cc1cccc(C(O)=NCC=O)c1, 0.590, 0.619, <1
N#Cc1cccc(C(=O)NCC=O)c1: N#Cc1cccc(C(=O)NC=CO)c1, 0.202, 0.244, <1
N#Cc1cccc(C(=O)NCC=O)c1: N#Cc1cccc(C(O)=NC=CO)c1, 0.658, 0.681, <1